Calculated conformers (isolated molecules, atoms numbered as in the SMILES, hydrogens last, ±0.004 eV):

OCC[C@@H](O)[C@@H](O)Cc1ccc(Cl)cc1

conformer	shape	energy above the lowest (eV)
1	H16-O1-C2-C3 47°; O1-C2-C3-C4 -73°; C2-C3-C4-O5 62°; C3-C4-O5-H22 176°; C3-C4-C6-O7 -179°; hydrogen bond O1-H···O5 2.00 Å	0.000
2	H16-O1-C2-C3 174°; O1-C2-C3-C4 -62°; C2-C3-C4-O5 70°; C3-C4-O5-H22 -41°; C3-C4-C6-O7 -62°; hydrogen bond O5-H···O1 1.92 Å; hydrogen bond O7-H···O5 2.21 Å	0.019
3	H16-O1-C2-C3 -72°; O1-C2-C3-C4 -63°; C2-C3-C4-O5 64°; C3-C4-O5-H22 -41°; C3-C4-C6-O7 58°; hydrogen bond O5-H···O1 1.95 Å	0.033
4	H16-O1-C2-C3 -174°; O1-C2-C3-C4 -74°; C2-C3-C4-O5 -57°; C3-C4-O5-H22 101°; C3-C4-C6-O7 -77°; hydrogen bond O5-H···O7 2.11 Å; hydrogen bond O7-H···O1 1.84 Å	0.050
5	H16-O1-C2-C3 70°; O1-C2-C3-C4 -77°; C2-C3-C4-O5 -58°; C3-C4-O5-H22 -153°; C3-C4-C6-O7 -71°; hydrogen bond O1-H···O7 1.89 Å; hydrogen bond O7-H···O5 2.20 Å	0.094

CS(=O)(=O)[C@@H]1[C@@H]2[C@H](c3ccc(Cl)cc3)[C@@H]21

conformer	shape	energy above the lowest (eV)
1	C1-S2-C5-C6 98°; C6-C7-C8-C9 31°	0.000
2	C1-S2-C5-C6 -141°; C6-C7-C8-C9 -130°	0.058

CS(=O)(=O)[C@H]1[C@@H]2[C@@H](c3ccc(Cl)cc3)[C@@H]21

conformer	shape	energy above the lowest (eV)
1	C1-S2-C5-C6 -147°; C6-C7-C8-C9 132°	0.000
2	C1-S2-C5-C6 -61°; C6-C7-C8-C9 -54°	0.132

CC(C)(C)[C@@H](N)C(=O)NCS(C)(=O)=O

conformer	shape	energy above the lowest (eV)
1	C1-C2-C5-N6 -60°; C2-C5-N6-H25 -51°; C2-C5-C7-O8 82°; C5-C7-N9-C10 178°; C7-N9-C10-S11 -94°	0.000
2	C1-C2-C5-N6 174°; C2-C5-N6-H25 -50°; C2-C5-C7-O8 80°; C5-C7-N9-C10 -177°; C7-N9-C10-S11 93°	0.001
3	C1-C2-C5-N6 -74°; C2-C5-N6-H25 44°; C2-C5-C7-O8 38°; C5-C7-N9-C10 -179°; C7-N9-C10-S11 -98°; hydrogen bond N9-H···N6 2.07 Å	0.032
4	C1-C2-C5-N6 46°; C2-C5-N6-H25 -78°; C2-C5-C7-O8 46°; C5-C7-N9-C10 -176°; C7-N9-C10-S11 95°	0.045

C=C[C@@H](C)OC/C=C/C(=O)OC

conformer	shape	energy above the lowest (eV)
1	C1-C2-C3-C4 120°; C2-C3-O5-C6 71°; C3-O5-C6-C7 -177°; O5-C6-C7-C8 4°; C7-C8-C9-O10 1°	0.000
2	C1-C2-C3-C4 122°; C2-C3-O5-C6 73°; C3-O5-C6-C7 83°; O5-C6-C7-C8 6°; C7-C8-C9-O10 1°	0.011
3	C1-C2-C3-C4 120°; C2-C3-O5-C6 71°; C3-O5-C6-C7 -178°; O5-C6-C7-C8 3°; C7-C8-C9-O10 -178°	0.032
4	C1-C2-C3-C4 120°; C2-C3-O5-C6 69°; C3-O5-C6-C7 176°; O5-C6-C7-C8 132°; C7-C8-C9-O10 -1°	0.053
5	C1-C2-C3-C4 -123°; C2-C3-O5-C6 151°; C3-O5-C6-C7 -82°; O5-C6-C7-C8 -3°; C7-C8-C9-O10 1°	0.061

C=C[C@@H](C)OC/C=C\C(=O)OC

conformer	shape	energy above the lowest (eV)
1	C1-C2-C3-C4 123°; C2-C3-O5-C6 71°; C3-O5-C6-C7 180°; O5-C6-C7-C8 -179°; C7-C8-C9-O10 2°	0.000
2	C1-C2-C3-C4 -107°; C2-C3-O5-C6 79°; C3-O5-C6-C7 -179°; O5-C6-C7-C8 -178°; C7-C8-C9-O10 -1°	0.028
3	C1-C2-C3-C4 120°; C2-C3-O5-C6 69°; C3-O5-C6-C7 177°; O5-C6-C7-C8 -178°; C7-C8-C9-O10 179°	0.069
4	C1-C2-C3-C4 111°; C2-C3-O5-C6 164°; C3-O5-C6-C7 -175°; O5-C6-C7-C8 -179°; C7-C8-C9-O10 -2°	0.074